Deprotonation enthalpies of CC(=O)Nc1cccc2cc(CN)[nH]c12, computed (gas phase, 298.15 K, ±3 kJ/mol)

ion formed: atom, deprotonation enthalpy (kJ/mol)
CC(=O)Nc1cccc2cc(CN)[n-]c12: N, 1418.9
CC(=O)[N-]c1cccc2cc(CN)[nH]c12: N, 1427.2
[CH2-]C(=O)Nc1cccc2cc(CN)[nH]c12: C, 1507.6